Computed enthalpies of isomers (isolated molecules, 298.15 K, ±0.3 kcal/mol):

C5H9NO2

| isomer | enthalpy above the lowest of these (kcal/mol) |
| --- | --- |
| CN[C@@H]1[C@H](O)[C@H]1C=O | 0.2 |
| CN[C@@H]1[C@H](O)[C@@H]1C=O | 0.3 |
| CN[C@@H]1[C@@H](O)[C@H]1C=O | 0.0 |
| CN[C@@H]1[C@@H](O)[C@@H]1C=O | 1.1 |

C6H10O2S

| isomer | enthalpy above the lowest of these (kcal/mol) |
| --- | --- |
| CS[C@@H]1C[C@@H]1OC(C)=O | 0.9 |
| CS[C@@H]1C[C@H]1OC(C)=O | 0.0 |

C10H8BrCl

| isomer | enthalpy above the lowest of these (kcal/mol) |
| --- | --- |
| Clc1ccc(/C=C\C=C\Br)cc1 | 3.0 |
| Clc1ccc(/C=C/C=C\Br)cc1 | 0.0 |
| Clc1ccc(/C=C/C=C/Br)cc1 | 0.7 |
| Clc1ccc(/C=C\C=C/Br)cc1 | 2.5 |

C12H13ClN2O5

| isomer | enthalpy above the lowest of these (kcal/mol) |
| --- | --- |
| O=C(c1cnco1)[C@@H]1C[C@@]2([N+](=O)[O-])CCC[C@H](Cl)[C@@H]2O1 | 6.8 |
| O=C(c1cnco1)[C@@H]1C[C@@]2([N+](=O)[O-])CCC[C@@H](Cl)[C@@H]2O1 | 4.4 |
| O=C(c1cnco1)[C@@H]1C[C@@]2([N+](=O)[O-])CCC[C@@H](Cl)[C@H]2O1 | 0.0 |
| O=C(c1cnco1)[C@@H]1C[C@@]2([N+](=O)[O-])CCC[C@H](Cl)[C@H]2O1 | 0.5 |

C16H28NOP

| isomer | enthalpy above the lowest of these (kcal/mol) |
| --- | --- |
| CP(C)[N@@]1C[C@@H]1CC(=O)[C@]12CCCC[C@H]1CCCC2 | 0.8 |
| CP(C)[N@@]1C[C@@H]1CC(=O)[C@]12CCCC[C@@H]1CCCC2 | 2.1 |
| CP(C)[N@@]1C[C@H]1CC(=O)[C@]12CCCC[C@H]1CCCC2 | 3.3 |
| CP(C)[N@@]1C[C@H]1CC(=O)[C@]12CCCC[C@@H]1CCCC2 | 0.0 |

C5H6N2O5

| isomer | enthalpy above the lowest of these (kcal/mol) |
| --- | --- |
| O=C(O)C[C@@H]1C(=O)N[C@H]1[N+](=O)[O-] | 0.0 |
| O=C(O)C[C@@H]1C(=O)N[C@@H]1[N+](=O)[O-] | 0.3 |

C19H29N2O2P

| isomer | enthalpy above the lowest of these (kcal/mol) |
| --- | --- |
| CC(=O)c1cccc(NC(=O)N[C@H]2CCC[C@@H](P(C)C)CCC2)c1 | 0.0 |
| CC(=O)c1cccc(NC(=O)N[C@H]2CCC[C@H](P(C)C)CCC2)c1 | 0.4 |

C14H25ClN2OS

| isomer | enthalpy above the lowest of these (kcal/mol) |
| --- | --- |
| CC[C@@H]1C[C@@](Cl)(SCC2(NC(C)=O)CCC2)CCN1 | 4.7 |
| CC[C@@H]1C[C@](Cl)(SCC2(NC(C)=O)CCC2)CCN1 | 0.0 |